Acidities of COC1CCC(F)CN1, calculated (isolated molecules, 298.15 K, from a machine-learned potential, ±2 kJ/mol):

| ion formed | atom | deprotonation enthalpy (kJ/mol) |
| --- | --- | --- |
| COC1CCC(F)C[N-]1 | N | 1573.0 |